Bond dissociation enthalpies, calculated (isolated molecules, 298.15 K, ±0.5 kcal/mol)

**CC(=O)C=CC(O)CN**

bond,radicals formed,bond dissociation enthalpy (kcal/mol)
C-C,CC(=O)C=C[CH]O + [CH2]N,63.5
C-H,CC(=O)C=C[C](O)CN + [H],68.9
C-O,CC(=O)C=C[CH]CN + [OH],81.8
C-C,[CH3] + NCC(O)C=C[C]=O,84.2
C-N,[CH2]C(O)C=CC(C)=O + [NH2],89.6
C-H,CC(=O)C=CC(O)[CH]N + [H],94.2
C-H,[CH2]C(=O)C=CC(O)CN + [H],95.8
C-C,[CH]=CC(C)=O + NC[CH]O,96.9
C-C,C[C]=O + [CH]=CC(O)CN,97.0
N-H,CC(=O)C=CC(O)C[NH] + [H],100.6
O-H,CC(=O)C=CC([O])CN + [H],107.8
C-H,CC(=O)C=[C]C(O)CN + [H],108.7
C-H,CC(=O)[C]=CC(O)CN + [H],109.8

**ClCc1cccc(-c2cccs2)c1**

bond,radicals formed,bond dissociation enthalpy (kcal/mol)
C-Cl,[Cl] + [CH2]c1cccc(-c2cccs2)c1,71.7
C-H,Cl[CH]c1cccc(-c2cccs2)c1 + [H],86.4
C-C,[CH2]Cl + [c]1cccc(-c2cccs2)c1,100.8
C-H,ClCc1c[c]cc(-c2cccs2)c1 + [H],113.0
C-H,ClCc1cc[c]c(-c2cccs2)c1 + [H],113.0
C-H,ClCc1[c]c(-c2cccs2)ccc1 + [H],113.1
C-H,ClCc1[c]ccc(-c2cccs2)c1 + [H],113.5
C-H,ClCc1cccc(-c2[c]ccs2)c1 + [H],115.2
C-H,ClCc1cccc(-c2c[c]cs2)c1 + [H],115.5
C-H,ClCc1cccc(-c2cc[c]s2)c1 + [H],117.7
C-C,ClCc1c[c]ccc1 + [c]1cccs1,123.6